Calculated positions (nm), relaxed molecules. Atoms in the order of the SMILES, hydrogens last

C=C[C@H](CO)O/C=C/B(O)O

Bonds of each atom but hydrogen, with their lengths:
C1: C2 0.1331, H12 0.1081, H13 0.1082
C2: C1 0.1331, C3 0.1498, H14 0.1085
C3: C2 0.1498, C4 0.1513, O6 0.1426, H15 0.1095
C4: C3 0.1513, O5 0.1416, H16 0.1093, H17 0.1093
O5: C4 0.1416, H18 0.0957
O6: C3 0.1426, C7 0.1346
C7: O6 0.1346, C8 0.1342, H19 0.1082
C8: C7 0.1342, B9 0.1544, H20 0.1083
B9: C8 0.1544, O10 0.1365, O11 0.1372
O10: B9 0.1365, H21 0.0959
O11: B9 0.1372, H22 0.0956

atom	x (nm)	y (nm)	z (nm)
C1	0.0681	-0.2471	0.0661
C2	0.0960	-0.1587	-0.0294
C3	-0.0080	-0.0781	-0.1011
C4	-0.0339	-0.1335	-0.2395
O5	-0.1478	-0.0681	-0.2923
O6	0.0357	0.0563	-0.1201
C7	0.0277	0.1406	-0.0155
C8	-0.0120	0.1159	0.1103
B9	-0.0148	0.2313	0.2128
O10	0.0219	0.3571	0.1745
O11	-0.0528	0.2145	0.3436
H12	0.1456	-0.3066	0.1123
H13	-0.0334	-0.2624	0.1004
H14	0.1982	-0.1435	-0.0625
H15	-0.1025	-0.0781	-0.0458
H16	0.0547	-0.1162	-0.3012
H17	-0.0505	-0.2412	-0.2309
H18	-0.1495	-0.0809	-0.3871
H19	0.0589	0.2398	-0.0454
H20	-0.0401	0.0153	0.1389
H21	0.0158	0.4189	0.2476
H22	-0.0772	0.1244	0.3642

CC(=O)N[C@H](O)C(C)=O

Bonds of each atom but hydrogen, with their lengths:
C1: C2 0.1504, H10 0.1087, H11 0.1087, H12 0.1088
C2: C1 0.1504, O3 0.1225, N4 0.1352
O3: C2 0.1225
N4: C2 0.1352, C5 0.1435, H13 0.1007
C5: N4 0.1435, O6 0.1402, C7 0.1526, H14 0.1097
O6: C5 0.1402, H15 0.0968
C7: C5 0.1526, C8 0.1496, O9 0.1211
C8: C7 0.1496, H16 0.1088, H17 0.1085, H18 0.1090
O9: C7 0.1211

atom	x (nm)	y (nm)	z (nm)
C1	0.3105	-0.0377	-0.0314
C2	0.1701	-0.0784	0.0038
O3	0.1419	-0.1920	0.0401
N4	0.0747	0.0168	-0.0063
C5	-0.0604	-0.0150	0.0303
O6	-0.1138	-0.1209	-0.0445
C7	-0.1482	0.1077	0.0072
C8	-0.2959	0.0851	0.0140
O9	-0.0975	0.2154	-0.0148
H10	0.3161	0.0627	-0.0727
H11	0.3506	-0.1091	-0.1029
H12	0.3713	-0.0429	0.0587
H13	0.0935	0.1106	-0.0377
H14	-0.0632	-0.0401	0.1371
H15	-0.0550	-0.1956	-0.0264
H16	-0.3254	0.0220	-0.0696
H17	-0.3476	0.1804	0.0100
H18	-0.3217	0.0310	0.1050

CN(/C=C\[N+](=O)[O-])CC(=O)O

Bonds of each atom but hydrogen, with their lengths:
C1: N2 0.1454, H12 0.1086, H13 0.1090, H14 0.1090
N2: C1 0.1454, C3 0.1345, C8 0.1438
C3: N2 0.1345, C4 0.1359, H15 0.1085
C4: C3 0.1359, N5 0.1423, H16 0.1075
N5: C4 0.1423, O6 0.1233, O7 0.1227
O6: N5 0.1233
O7: N5 0.1227
C8: N2 0.1438, C9 0.1514, H17 0.1093, H18 0.1083
C9: C8 0.1514, O10 0.1199, O11 0.1341
O10: C9 0.1199
O11: C9 0.1341, H19 0.0966

atom	x (nm)	y (nm)	z (nm)
C1	-0.1120	0.1220	-0.1507
N2	-0.0652	0.0593	-0.0282
C3	-0.1452	-0.0290	0.0343
C4	-0.1289	-0.1224	0.1316
N5	-0.0082	-0.1755	0.1850
O6	0.0987	-0.1566	0.1266
O7	-0.0188	-0.2431	0.2869
C8	0.0703	0.0892	0.0097
C9	0.1722	0.0109	-0.0703
O10	0.1484	-0.0535	-0.1686
O11	0.2952	0.0289	-0.0199
H12	-0.2195	0.1094	-0.1591
H13	-0.0892	0.2286	-0.1483
H14	-0.0640	0.0771	-0.2376
H15	-0.2485	-0.0200	0.0025
H16	-0.2156	-0.1690	0.1748
H17	0.0883	0.1953	-0.0094
H18	0.0860	0.0715	0.1154
H19	0.3556	-0.0229	-0.0747

CSCO/C=C/S

Bonds of each atom but hydrogen, with their lengths:
C1: S2 0.1801, H8 0.1086, H9 0.1087, H10 0.1086
S2: C1 0.1801, C3 0.1797
C3: S2 0.1797, O4 0.1416, H11 0.1091, H12 0.1087
O4: C3 0.1416, C5 0.1358
C5: O4 0.1358, C6 0.1334, H13 0.1083
C6: C5 0.1334, S7 0.1760, H14 0.1081
S7: C6 0.1760, H15 0.1339

atom	x (nm)	y (nm)	z (nm)
C1	-0.0120	0.2495	-0.0771
S2	-0.1071	0.1145	-0.1490
C3	0.0235	-0.0087	-0.1569
O4	0.0769	-0.0449	-0.0308
C5	-0.0084	-0.1136	0.0495
C6	0.0254	-0.1455	0.1745
S7	-0.0924	-0.2232	0.2796
H8	-0.0816	0.3308	-0.0584
H9	0.0650	0.2834	-0.1460
H10	0.0327	0.2180	0.0167
H11	-0.0190	-0.0953	-0.2079
H12	0.1079	0.0294	-0.2139
H13	-0.1046	-0.1399	0.0072
H14	0.1210	-0.1156	0.2152
H15	-0.0271	-0.3388	0.2973

NCCC(F)(F)F

Bonds of each atom but hydrogen, with their lengths:
N1: C2 0.1460, H8 0.1011, H9 0.1011
C2: N1 0.1460, C3 0.1522, H10 0.1095, H11 0.1089
C3: C2 0.1522, C4 0.1502, H12 0.1089, H13 0.1088
C4: C3 0.1502, F5 0.1340, F6 0.1342, F7 0.1338
F5: C4 0.1340
F6: C4 0.1342
F7: C4 0.1338

atom	x (nm)	y (nm)	z (nm)
N1	-0.0004	-0.1428	-0.1079
C2	-0.0679	-0.0163	-0.0804
C3	-0.0552	0.0219	0.0664
C4	0.0791	0.0786	0.1025
F5	0.1064	0.1901	0.0333
F6	0.1796	-0.0071	0.0786
F7	0.0854	0.1106	0.2323
H8	0.0998	-0.1324	-0.0996
H9	-0.0191	-0.1721	-0.2028
H10	-0.0335	0.0672	-0.1423
H11	-0.1738	-0.0302	-0.1017
H12	-0.0721	-0.0656	0.1290
H13	-0.1283	0.0982	0.0925

C=CCC(C)=C=O

Bonds of each atom but hydrogen, with their lengths:
C1: C2 0.1332, H8 0.1080, H9 0.1082
C2: C1 0.1332, C3 0.1501, H10 0.1084
C3: C2 0.1501, C4 0.1513, H11 0.1092, H12 0.1094
C4: C3 0.1513, C5 0.1506, C6 0.1312
C5: C4 0.1506, H13 0.1090, H14 0.1088, H15 0.1092
C6: C4 0.1312, O7 0.1168
O7: C6 0.1168

atom	x (nm)	y (nm)	z (nm)
C1	-0.0329	-0.0210	0.2355
C2	-0.0464	-0.0790	0.1163
C3	-0.1000	-0.0095	-0.0055
C4	0.0056	0.0044	-0.1130
C5	0.1267	0.0903	-0.0878
C6	-0.0095	-0.0586	-0.2271
O7	-0.0240	-0.1147	-0.3285
H8	0.0071	-0.0749	0.3201
H9	-0.0622	0.0820	0.2511
H10	-0.0154	-0.1820	0.1027
H11	-0.1855	-0.0649	-0.0447
H12	-0.1359	0.0900	0.0225
H13	0.1798	0.0559	0.0009
H14	0.1957	0.0883	-0.1719
H15	0.0968	0.1939	-0.0708